## Computed conformers (isolated molecules, atoms numbered as in the SMILES, hydrogens last, machine-learned potential, ±0.1 kcal/mol)

### C=C[C@@H]1C[C@](C(=O)Nc2cncc(CCl)c2)(S(N)(=O)=O)S[C@H]1C#N

conformer: shape, relative energy (kcal/mol)
- 1: C1-C2-C3-C4 -5°; C4-C5-C6-O7 14°; C5-C6-N8-C9 -175°; C6-N8-C9-C10 178°; C12-C13-C14-Cl15 96°; hydrogen bond N8-H···O20 1.96 Å, 0.00
- 2: C1-C2-C3-C4 120°; C4-C5-C6-O7 15°; C5-C6-N8-C9 -176°; C6-N8-C9-C10 -174°; C12-C13-C14-Cl15 101°; hydrogen bond N8-H···O19 1.95 Å, 0.47
- 3: C1-C2-C3-C4 -128°; C4-C5-C6-O7 8°; C5-C6-N8-C9 -175°; C6-N8-C9-C10 -7°; C12-C13-C14-Cl15 103°; hydrogen bond N8-H···O19 2.00 Å, 1.09
- 4: C1-C2-C3-C4 -4°; C4-C5-C6-O7 9°; C5-C6-N8-C9 -175°; C6-N8-C9-C10 2°; C12-C13-C14-Cl15 115°; hydrogen bond N8-H···O20 1.99 Å, 1.59
- 5: C1-C2-C3-C4 -129°; C4-C5-C6-O7 -140°; C5-C6-N8-C9 173°; C6-N8-C9-C10 -155°; C12-C13-C14-Cl15 -97°; hydrogen bond N18-H···O7 2.15 Å, 2.30

### C=C[C@@H]1C[C@@H](C(=O)O)C[C@@H](C)[C@@H]1Cl

- 1: C1-C2-C3-C4 -15°; C4-C5-C6-O7 105°; C5-C6-O8-H21 178°; C2 on C3 axial; C6 on C5 equatorial; C11 on C10 equatorial; Cl13 on C12 equatorial, 0.00
- 2: C1-C2-C3-C4 -15°; C4-C5-C6-O7 17°; C5-C6-O8-H21 -178°; C2 on C3 axial; C6 on C5 equatorial; C11 on C10 equatorial; Cl13 on C12 equatorial, 0.14
- 3: C1-C2-C3-C4 -110°; C4-C5-C6-O7 17°; C5-C6-O8-H21 -178°; C2 on C3 axial; C6 on C5 equatorial; C11 on C10 equatorial; Cl13 on C12 equatorial, 0.44
- 4: C1-C2-C3-C4 -111°; C4-C5-C6-O7 -130°; C5-C6-O8-H21 178°; C2 on C3 axial; C6 on C5 equatorial; C11 on C10 equatorial; Cl13 on C12 equatorial, 1.21
- 5: C1-C2-C3-C4 127°; C4-C5-C6-O7 106°; C5-C6-O8-H21 178°; C2 on C3 axial; C6 on C5 equatorial; C11 on C10 equatorial; Cl13 on C12 equatorial, 2.04